# Proton affinities, calculated (gas phase, 298.15 K, machine-learned potential, ±0.4 kcal/mol)

## C=C(C)C(C)C#N

| ion formed | atom | proton affinity (kcal/mol) |
| --- | --- | --- |
| C=C(C)C(C)C#[NH+] | N | 192.4 |

## C=CC(C#N)CBr

| ion formed | atom | proton affinity (kcal/mol) |
| --- | --- | --- |
| C=CC(C#[NH+])CBr | N | 189.2 |

## C=CC(C#N)CCN

| ion formed | atom | proton affinity (kcal/mol) |
| --- | --- | --- |
| C=CC(C#N)CC[NH3+] | N | 219.9 |
| C=CC(C#[NH+])CCN | N | 196.3 |

## C=CC(C)C#N

| ion formed | atom | proton affinity (kcal/mol) |
| --- | --- | --- |
| C=CC(C)C#[NH+] | N | 191.2 |

## C=CCC(C#N)C(C)C

| ion formed | atom | proton affinity (kcal/mol) |
| --- | --- | --- |
| C=CCC(C#[NH+])C(C)C | N | 195.8 |

## C=CCCC(C#N)C#N

| ion formed | atom | proton affinity (kcal/mol) |
| --- | --- | --- |
| C=CCCC(C#N)C#[NH+] | N | 181.4 |